Computed positions (Å) and forces (kJ/mol/Å, ±0.9), distorted molecules. Atoms in the order of the SMILES, hydrogens last

CS(=O)(=O)CC(=N)C1CC1:

Energy above the relaxed shape: 725.0 kJ/mol

atom x y z Fx Fy Fz
C1 1.296 -0.157 -2.687 -243.0 -289.9 -232.0
S2 1.915 -0.913 -1.233 -1680.0 270.9 432.6
O3 3.197 -0.689 -1.163 1322.0 -65.2 -15.0
O4 0.982 -2.002 -0.733 352.7 164.5 -217.1
C5 1.404 0.606 -0.071 -811.5 -1990.8 800.7
C6 -0.324 0.685 0.047 386.7 -450.8 154.4
N7 -0.938 1.439 -0.729 37.7 65.9 -16.3
C8 -0.876 -0.508 1.130 253.7 325.5 -337.0
C9 -1.264 0.194 2.380 833.1 284.0 845.7
C10 -2.200 -0.337 1.622 -774.3 44.0 -387.9
H11 1.538 -1.096 -3.376 -43.6 229.1 22.2
H12 0.101 -0.047 -2.698 275.8 -37.0 40.1
H13 1.751 0.812 -2.948 22.1 -83.6 24.1
H14 1.542 1.350 -0.393 472.2 1768.5 -742.8
H15 1.675 0.225 0.939 46.7 98.6 -79.5
H16 -1.892 1.250 -0.559 -186.2 11.2 -12.9
H17 -0.358 -1.467 1.152 -16.1 56.6 -13.1
H18 -0.939 1.310 2.651 -137.0 -210.9 -142.8
H19 -0.830 -0.344 3.300 -108.6 43.4 -119.8
H20 -2.800 -1.161 1.847 -58.8 -115.2 67.3
H21 -2.869 0.506 1.276 56.4 -118.8 -70.9

Bond to hydrogen, length, relaxed length, force on H away from its neighbour:
C1–H11 1.190 1.088 -202.6
C1–H12 1.200 1.086 -278.4
C1–H13 1.102 1.086 -70.1
C5–H14 0.822 1.087 1970.1
C5–H15 1.113 1.090 -94.5
N7–H16 0.987 1.020 175.6
C8–H17 1.090 1.080 -57.7
C9–H18 1.194 1.080 -266.9
C9–H19 1.151 1.078 -157.0
C10–H20 1.044 1.078 139.2
C10–H21 1.130 1.081 -100.3

O=C1OC[C@@H]([C@@H]2CO2)[C@@H]1OC(F)(F)F:

Energy above the relaxed shape: 378.2 kJ/mol

atom x y z Fx Fy Fz
O1 1.592 -0.360 2.539 -9.4 -139.0 800.0
C2 1.457 -0.223 1.437 -115.5 132.0 -584.6
O3 2.461 0.018 0.667 361.4 53.2 -280.8
C4 2.064 0.239 -0.700 170.3 25.2 -47.1
C5 0.629 0.674 -0.546 132.6 216.3 -158.4
C6 -0.023 0.419 -1.801 -444.7 -324.4 -44.3
C7 -1.478 0.134 -1.876 -64.5 -341.9 41.3
O8 -0.328 -1.082 -2.142 -83.5 441.6 88.4
C9 0.247 -0.110 0.541 -271.8 -467.0 414.8
O10 -0.763 0.511 1.397 406.7 458.3 -400.2
C11 -1.554 -0.193 1.942 -983.7 -469.2 494.0
F12 -2.403 -1.014 1.248 -4.0 24.8 -327.8
F13 -1.176 -1.088 2.774 323.8 -138.7 269.4
F14 -2.592 0.455 2.681 205.1 132.7 -81.3
H15 2.124 -0.731 -1.256 1.0 81.9 36.9
H16 2.737 1.029 -1.211 -100.4 -133.1 104.8
H17 0.593 1.738 -0.229 -2.3 -40.8 -42.6
H18 0.247 0.967 -2.600 161.4 142.9 -261.3
H19 -1.987 -0.203 -0.877 74.8 92.0 -208.3
H20 -2.200 0.203 -2.814 196.6 22.8 202.5
H21 -0.088 -1.232 0.338 45.9 230.5 -15.4

Bond to hydrogen, length, relaxed length, force on H away from its neighbour:
C4–H15 1.120 1.090 -89.2
C4–H16 1.157 1.085 -195.6
C5–H17 1.111 1.093 -51.2
C6–H18 1.006 1.086 328.8
C7–H19 1.171 1.079 -236.7
C7–H20 1.186 1.082 -278.6
C9–H21 1.188 1.092 -227.9